## Conformers (computed, gas phase, atoms numbered as in the SMILES, hydrogens last, machine-learned potential, ±0.4 kJ/mol)

### Cc1ccc(/C(=C\CO)C2CC2)cc1

conformer,shape,energy above the lowest (kJ/mol)
1,C4-C5-C6-C7 88°; C6-C7-C8-O9 120°; C7-C8-O9-H23 -56°; C5-C6-C10-C11 37°,0.0
2,C4-C5-C6-C7 134°; C6-C7-C8-O9 -130°; C7-C8-O9-H23 59°; C5-C6-C10-C11 165°,2.1
3,C4-C5-C6-C7 -129°; C6-C7-C8-O9 -117°; C7-C8-O9-H23 51°; C5-C6-C10-C11 -95°,4.5
4,C4-C5-C6-C7 -127°; C6-C7-C8-O9 130°; C7-C8-O9-H23 -60°; C5-C6-C10-C11 153°,5.2

### CO[C@@H]1CCCN[C@@H]2CCC[C@@H](NCc3ccccc3)[C@@H]21

conformer,shape,energy above the lowest (kJ/mol)
1,C1-O2-C3-C4 -80°; C11-C12-N13-C14 -88°; C12-N13-C14-C15 -68°; N13-C14-C15-C16 -78°; hydrogen bond N7-H···O2 2.18 Å,0.0
2,C1-O2-C3-C4 -159°; C11-C12-N13-C14 -67°; C12-N13-C14-C15 -164°; N13-C14-C15-C16 -73°,4.5
3,C1-O2-C3-C4 -173°; C11-C12-N13-C14 -75°; C12-N13-C14-C15 -61°; N13-C14-C15-C16 104°; hydrogen bond N13-H···O2 2.04 Å,6.3
4,C1-O2-C3-C4 -78°; C11-C12-N13-C14 45°; C12-N13-C14-C15 175°; N13-C14-C15-C16 140°; hydrogen bond N7-H···O2 2.19 Å,7.3
5,C1-O2-C3-C4 -80°; C11-C12-N13-C14 -52°; C12-N13-C14-C15 -67°; N13-C14-C15-C16 -56°,8.7